Tautomers (computed, isolated molecules, 298.15 K, from a machine-learned potential, ±2 kJ/mol):

tautomer A: tautomer B; ΔH (A to B) (kJ/mol); ΔG (A to B) (kJ/mol); B at equilibrium (%)
CN(C)CNC(O)=NCC1CC1: CN(C)CNC(=O)NCC1CC1; -73; -74; >99
CN(C)CN=C(O)NCC1CC1: CN(C)CNC(=O)NCC1CC1; -54; -56; >99